**Electron affinities of radicals, calculated (isolated molecules, 298.15 K, from a machine-learned potential, ±2 kJ/mol)**

radical: anion | electron affinity (kJ/mol)
- [O]Cc1coc(C=O)n1: O=Cc1nc(C[O-])co1 | 244
- [O]c1coc(C=O)n1: O=Cc1nc([O-])co1 | 262
- [O]c1nc([N+](=O)[O-])co1: O=[N+]([O-])c1coc([O-])n1 | 338